Computed bond strengths (gas phase, 298.15 K, ±0.03 eV)

c1ccc(-c2ccc(C3CCC3)[nH]2)cc1:

{"bond": "C-C", "radicals_formed": "[c]1ccccc1 + [c]1ccc(C2CCC2)[nH]1", "bond_dissociation_enthalpy_ev": 5.485}
{"bond": "C-C", "radicals_formed": "[c]1ccc(-c2ccccc2)[nH]1 + [CH]1CCC1", "bond_dissociation_enthalpy_ev": 4.856}
{"bond": "C-H", "radicals_formed": "[c]1ccc(-c2ccc(C3CCC3)[nH]2)cc1 + [H]", "bond_dissociation_enthalpy_ev": 4.902}
{"bond": "C-H", "radicals_formed": "[c]1cccc(-c2ccc(C3CCC3)[nH]2)c1 + [H]", "bond_dissociation_enthalpy_ev": 4.877}
{"bond": "C-H", "radicals_formed": "[c]1ccccc1-c1ccc(C2CCC2)[nH]1 + [H]", "bond_dissociation_enthalpy_ev": 4.827}
{"bond": "C-H", "radicals_formed": "[c]1cc(C2CCC2)[nH]c1-c1ccccc1 + [H]", "bond_dissociation_enthalpy_ev": 5.158}
{"bond": "C-H", "radicals_formed": "[c]1cc(-c2ccccc2)[nH]c1C1CCC1 + [H]", "bond_dissociation_enthalpy_ev": 5.172}
{"bond": "C-H", "radicals_formed": "c1ccc(-c2ccc([C]3CCC3)[nH]2)cc1 + [H]", "bond_dissociation_enthalpy_ev": 3.656}
{"bond": "C-H", "radicals_formed": "[CH]1CCC1c1ccc(-c2ccccc2)[nH]1 + [H]", "bond_dissociation_enthalpy_ev": 4.333}
{"bond": "C-H", "radicals_formed": "[CH]1CC(c2ccc(-c3ccccc3)[nH]2)C1 + [H]", "bond_dissociation_enthalpy_ev": 4.341}
{"bond": "N-H", "radicals_formed": "C1=C(c2ccccc2)[N]C(C2CCC2)=C1 + [H]", "bond_dissociation_enthalpy_ev": 3.691}

c1ccc(-c2ccc[nH]2)cc1:

{"bond": "C-C", "radicals_formed": "[c]1ccccc1 + [c]1ccc[nH]1", "bond_dissociation_enthalpy_ev": 5.474}
{"bond": "C-H", "radicals_formed": "[c]1ccc(-c2ccc[nH]2)cc1 + [H]", "bond_dissociation_enthalpy_ev": 4.904}
{"bond": "C-H", "radicals_formed": "[c]1cccc(-c2ccc[nH]2)c1 + [H]", "bond_dissociation_enthalpy_ev": 4.881}
{"bond": "C-H", "radicals_formed": "[c]1ccccc1-c1ccc[nH]1 + [H]", "bond_dissociation_enthalpy_ev": 4.831}
{"bond": "C-H", "radicals_formed": "[c]1cc[nH]c1-c1ccccc1 + [H]", "bond_dissociation_enthalpy_ev": 5.166}
{"bond": "C-H", "radicals_formed": "[c]1c[nH]c(-c2ccccc2)c1 + [H]", "bond_dissociation_enthalpy_ev": 5.177}
{"bond": "C-H", "radicals_formed": "[c]1ccc(-c2ccccc2)[nH]1 + [H]", "bond_dissociation_enthalpy_ev": 5.192}
{"bond": "N-H", "radicals_formed": "C1=C[N]C(c2ccccc2)=C1 + [H]", "bond_dissociation_enthalpy_ev": 3.822}

c1ccc(Cc2ccc(-c3cccs3)[nH]2)cc1:

{"bond": "C-C", "radicals_formed": "[c]1ccccc1 + [CH2]c1ccc(-c2cccs2)[nH]1", "bond_dissociation_enthalpy_ev": 3.763}
{"bond": "C-C", "radicals_formed": "[CH2]c1ccccc1 + [c]1ccc(-c2cccs2)[nH]1", "bond_dissociation_enthalpy_ev": 4.318}
{"bond": "C-C", "radicals_formed": "[c]1ccc(Cc2ccccc2)[nH]1 + [c]1cccs1", "bond_dissociation_enthalpy_ev": 5.703}
{"bond": "C-H", "radicals_formed": "[c]1ccc(Cc2ccc(-c3cccs3)[nH]2)cc1 + [H]", "bond_dissociation_enthalpy_ev": 4.897}
{"bond": "C-H", "radicals_formed": "[c]1cccc(Cc2ccc(-c3cccs3)[nH]2)c1 + [H]", "bond_dissociation_enthalpy_ev": 4.883}
{"bond": "C-H", "radicals_formed": "[c]1ccccc1Cc1ccc(-c2cccs2)[nH]1 + [H]", "bond_dissociation_enthalpy_ev": 4.886}
{"bond": "C-H", "radicals_formed": "[CH](c1ccccc1)c1ccc(-c2cccs2)[nH]1 + [H]", "bond_dissociation_enthalpy_ev": 3.398}
{"bond": "C-H", "radicals_formed": "[c]1cc(-c2cccs2)[nH]c1Cc1ccccc1 + [H]", "bond_dissociation_enthalpy_ev": 5.178}
{"bond": "C-H", "radicals_formed": "[c]1cc(Cc2ccccc2)[nH]c1-c1cccs1 + [H]", "bond_dissociation_enthalpy_ev": 5.176}
{"bond": "C-H", "radicals_formed": "[c]1ccsc1-c1ccc(Cc2ccccc2)[nH]1 + [H]", "bond_dissociation_enthalpy_ev": 4.984}
{"bond": "C-H", "radicals_formed": "[c]1csc(-c2ccc(Cc3ccccc3)[nH]2)c1 + [H]", "bond_dissociation_enthalpy_ev": 4.997}
{"bond": "C-H", "radicals_formed": "[c]1ccc(-c2ccc(Cc3ccccc3)[nH]2)s1 + [H]", "bond_dissociation_enthalpy_ev": 5.093}
{"bond": "N-H", "radicals_formed": "C1=C(Cc2ccccc2)[N]C(c2cccs2)=C1 + [H]", "bond_dissociation_enthalpy_ev": 3.615}

c1ccc(Cc2ccc(C3CC3)[nH]2)cc1:

{"bond": "C-C", "radicals_formed": "[c]1ccccc1 + [CH2]c1ccc(C2CC2)[nH]1", "bond_dissociation_enthalpy_ev": 3.819}
{"bond": "C-C", "radicals_formed": "[CH2]c1ccccc1 + [c]1ccc(C2CC2)[nH]1", "bond_dissociation_enthalpy_ev": 4.287}
{"bond": "C-C", "radicals_formed": "[c]1ccc(Cc2ccccc2)[nH]1 + [CH]1CC1", "bond_dissociation_enthalpy_ev": 5.203}
{"bond": "C-H", "radicals_formed": "[c]1ccc(Cc2ccc(C3CC3)[nH]2)cc1 + [H]", "bond_dissociation_enthalpy_ev": 4.894}
{"bond": "C-H", "radicals_formed": "[c]1cccc(Cc2ccc(C3CC3)[nH]2)c1 + [H]", "bond_dissociation_enthalpy_ev": 4.876}
{"bond": "C-H", "radicals_formed": "[c]1ccccc1Cc1ccc(C2CC2)[nH]1 + [H]", "bond_dissociation_enthalpy_ev": 4.883}
{"bond": "C-H", "radicals_formed": "[CH](c1ccccc1)c1ccc(C2CC2)[nH]1 + [H]", "bond_dissociation_enthalpy_ev": 3.442}
{"bond": "C-H", "radicals_formed": "[c]1cc(C2CC2)[nH]c1Cc1ccccc1 + [H]", "bond_dissociation_enthalpy_ev": 5.164}
{"bond": "C-H", "radicals_formed": "[c]1cc(Cc2ccccc2)[nH]c1C1CC1 + [H]", "bond_dissociation_enthalpy_ev": 5.165}
{"bond": "C-H", "radicals_formed": "c1ccc(Cc2ccc([C]3CC3)[nH]2)cc1 + [H]", "bond_dissociation_enthalpy_ev": 4.145}
{"bond": "C-H", "radicals_formed": "[CH]1CC1c1ccc(Cc2ccccc2)[nH]1 + [H]", "bond_dissociation_enthalpy_ev": 4.716}
{"bond": "N-H", "radicals_formed": "C1=C(Cc2ccccc2)[N]C(C2CC2)=C1 + [H]", "bond_dissociation_enthalpy_ev": 3.784}

c1ccc(Oc2ccc[nH]2)cc1:

{"bond": "C-O", "radicals_formed": "[c]1ccccc1 + [O]c1ccc[nH]1", "bond_dissociation_enthalpy_ev": 2.696}
{"bond": "C-O", "radicals_formed": "[O]c1ccccc1 + [c]1ccc[nH]1", "bond_dissociation_enthalpy_ev": 3.732}
{"bond": "C-H", "radicals_formed": "[c]1ccc(Oc2ccc[nH]2)cc1 + [H]", "bond_dissociation_enthalpy_ev": 4.926}
{"bond": "C-H", "radicals_formed": "[c]1cccc(Oc2ccc[nH]2)c1 + [H]", "bond_dissociation_enthalpy_ev": 4.878}
{"bond": "C-H", "radicals_formed": "[c]1ccccc1Oc1ccc[nH]1 + [H]", "bond_dissociation_enthalpy_ev": 4.978}
{"bond": "C-H", "radicals_formed": "[c]1cc[nH]c1Oc1ccccc1 + [H]", "bond_dissociation_enthalpy_ev": 5.233}
{"bond": "C-H", "radicals_formed": "[c]1c[nH]c(Oc2ccccc2)c1 + [H]", "bond_dissociation_enthalpy_ev": 5.173}
{"bond": "C-H", "radicals_formed": "[c]1ccc(Oc2ccccc2)[nH]1 + [H]", "bond_dissociation_enthalpy_ev": 5.198}
{"bond": "N-H", "radicals_formed": "C1=C[N]C(Oc2ccccc2)=C1 + [H]", "bond_dissociation_enthalpy_ev": 3.651}

c1coc(-c2ccc(-c3cccs3)[nH]2)c1:

{"bond": "C-C", "radicals_formed": "[c]1ccco1 + [c]1ccc(-c2cccs2)[nH]1", "bond_dissociation_enthalpy_ev": 5.901}
{"bond": "C-C", "radicals_formed": "[c]1ccc(-c2ccco2)[nH]1 + [c]1cccs1", "bond_dissociation_enthalpy_ev": 5.716}
{"bond": "C-H", "radicals_formed": "[c]1coc(-c2ccc(-c3cccs3)[nH]2)c1 + [H]", "bond_dissociation_enthalpy_ev": 5.200}
{"bond": "C-H", "radicals_formed": "[c]1ccc(-c2ccc(-c3cccs3)[nH]2)o1 + [H]", "bond_dissociation_enthalpy_ev": 5.217}
{"bond": "C-H", "radicals_formed": "[c]1cc(-c2cccs2)[nH]c1-c1ccco1 + [H]", "bond_dissociation_enthalpy_ev": 5.199}
{"bond": "C-H", "radicals_formed": "[c]1cc(-c2ccco2)[nH]c1-c1cccs1 + [H]", "bond_dissociation_enthalpy_ev": 5.190}
{"bond": "C-H", "radicals_formed": "[c]1ccsc1-c1ccc(-c2ccco2)[nH]1 + [H]", "bond_dissociation_enthalpy_ev": 4.979}
{"bond": "C-H", "radicals_formed": "[c]1csc(-c2ccc(-c3ccco3)[nH]2)c1 + [H]", "bond_dissociation_enthalpy_ev": 5.004}
{"bond": "C-H", "radicals_formed": "[c]1ccc(-c2ccc(-c3ccco3)[nH]2)s1 + [H]", "bond_dissociation_enthalpy_ev": 5.111}
{"bond": "N-H", "radicals_formed": "C1=C(c2ccco2)[N]C(c2cccs2)=C1 + [H]", "bond_dissociation_enthalpy_ev": 3.482}
{"bond": "C-H", "radicals_formed": "[c]1ccoc1-c1ccc(-c2cccs2)[nH]1 + [H]", "bond_dissociation_enthalpy_ev": 5.219}

Brc1cc2cccc(-c3ccccc3)c2[nH]1:

{"bond": "C-Br", "radicals_formed": "[Br] + [c]1cc2cccc(-c3ccccc3)c2[nH]1", "bond_dissociation_enthalpy_ev": 3.762}
{"bond": "C-C", "radicals_formed": "Brc1cc2ccc[c]c2[nH]1 + [c]1ccccc1", "bond_dissociation_enthalpy_ev": 5.203}
{"bond": "C-H", "radicals_formed": "Brc1[c]c2cccc(-c3ccccc3)c2[nH]1 + [H]", "bond_dissociation_enthalpy_ev": 5.245}
{"bond": "C-H", "radicals_formed": "Brc1cc2[c]ccc(-c3ccccc3)c2[nH]1 + [H]", "bond_dissociation_enthalpy_ev": 4.924}
{"bond": "C-H", "radicals_formed": "Brc1cc2c[c]cc(-c3ccccc3)c2[nH]1 + [H]", "bond_dissociation_enthalpy_ev": 4.903}
{"bond": "C-H", "radicals_formed": "Brc1cc2cc[c]c(-c3ccccc3)c2[nH]1 + [H]", "bond_dissociation_enthalpy_ev": 4.913}
{"bond": "C-H", "radicals_formed": "Brc1cc2cccc(-c3[c]cccc3)c2[nH]1 + [H]", "bond_dissociation_enthalpy_ev": 4.906}
{"bond": "C-H", "radicals_formed": "Brc1cc2cccc(-c3c[c]ccc3)c2[nH]1 + [H]", "bond_dissociation_enthalpy_ev": 4.880}
{"bond": "C-H", "radicals_formed": "Brc1cc2cccc(-c3cc[c]cc3)c2[nH]1 + [H]", "bond_dissociation_enthalpy_ev": 4.899}
{"bond": "N-H", "radicals_formed": "BrC1=Cc2cccc(-c3ccccc3)c2[N]1 + [H]", "bond_dissociation_enthalpy_ev": 3.927}

Brc1cc2cccc(Br)c2[nH]1:

{"bond": "C-Br", "radicals_formed": "[Br] + Brc1cccc2c[c][nH]c12", "bond_dissociation_enthalpy_ev": 3.759}
{"bond": "C-Br", "radicals_formed": "Brc1cc2ccc[c]c2[nH]1 + [Br]", "bond_dissociation_enthalpy_ev": 3.657}
{"bond": "C-H", "radicals_formed": "Brc1[c]c2cccc(Br)c2[nH]1 + [H]", "bond_dissociation_enthalpy_ev": 5.252}
{"bond": "C-H", "radicals_formed": "Brc1cc2[c]ccc(Br)c2[nH]1 + [H]", "bond_dissociation_enthalpy_ev": 4.938}
{"bond": "C-H", "radicals_formed": "Brc1cc2c[c]cc(Br)c2[nH]1 + [H]", "bond_dissociation_enthalpy_ev": 4.909}
{"bond": "C-H", "radicals_formed": "Brc1cc2cc[c]c(Br)c2[nH]1 + [H]", "bond_dissociation_enthalpy_ev": 4.961}
{"bond": "N-H", "radicals_formed": "BrC1=Cc2cccc(Br)c2[N]1 + [H]", "bond_dissociation_enthalpy_ev": 4.013}